Geometry (computed, gas phase, Å, at the energy minimum)

39
C14H18N4O3
N 0.5851 0.8697 -3.6481
H 2.0525 0.8537 -0.8023
H 1.7692 -3.2833 0.3920
N 1.2713 0.6579 -1.4058
H -2.8482 0.1509 3.2910
H -1.4122 -1.9689 3.1204
H -1.3480 2.4688 1.1458
C -0.7051 -1.1914 2.7779
C -3.1394 0.2150 2.2415
C -1.0403 1.5829 1.6994
H -2.1297 -2.5925 1.1033
H 2.3921 -0.8631 0.3068
H 1.7211 -1.3003 1.8698
O -0.9063 -0.0237 -1.4415
C -1.2759 -2.1089 0.6290
H 0.8707 -2.4117 -0.8596
H -2.2873 0.4883 0.3036
O -0.1727 -2.9940 0.8219
C 0.9491 1.3309 -4.8422
H -1.1493 1.8091 2.7602
O 0.0887 -0.7169 3.5529
C -1.9333 0.3740 1.3263
C -0.9256 -0.7973 1.3158
C 0.1164 0.1333 -0.8237
C 0.3328 -0.1699 0.6767
N 2.0896 1.9451 -5.1471
C 2.9141 2.0786 -4.1069
C 1.0213 -2.5121 0.2233
C 1.4798 -1.1781 0.8158
H -1.4879 -1.9696 -0.4296
C 0.4292 1.1947 1.3962
H 3.8633 2.5647 -4.2895
H 0.9896 1.0721 2.3181
C 1.4908 1.0775 -2.6979
H 0.9308 1.9486 0.7903
H -3.7962 1.0782 2.1384
H 0.2400 1.1861 -5.6465
N 2.6816 1.6738 -2.8675
H -3.7216 -0.6725 1.9915

Structure: C[C@H]1CC[C@@]2(C(=O)Nc3ncncn3)CCOC[C@]12C=O

39
C14H18N4O3
H -1.2866 2.1730 2.1145
N 1.1908 -0.5694 -1.6831
C 3.3122 -2.2601 -3.8457
C -0.3595 1.6248 2.3240
H 1.8848 1.3271 -0.0384
N 2.8868 -1.3486 -2.9839
H -3.2774 1.0124 0.9595
C -1.7242 -0.3682 1.6106
C 0.8898 1.7394 -0.2219
H -3.1363 -0.4281 -0.0359
C -0.3390 0.3249 1.5047
N 2.6132 -3.3008 -4.3014
H -0.1970 3.4565 0.5515
C 0.1239 -0.6426 -0.7958
N 0.8122 -2.5074 -2.9627
H -2.6232 0.6774 3.3053
C 1.3728 -3.3547 -3.8209
C 0.7323 2.9050 0.7365
C 0.7642 -0.5417 2.0496
H 0.7490 -4.1685 -4.1664
H -1.5831 -1.4071 1.3226
O 1.7290 -0.9003 1.4173
H 0.8466 2.1064 -1.2504
H 0.6475 -0.8414 3.1078
C 1.6259 -1.5340 -2.5644
C -0.1624 0.6459 -0.0017
H -1.6994 2.1473 -0.2912
H -3.3169 -0.8962 2.9498
H 1.8869 0.1366 -1.5184
H 4.3240 -2.1482 -4.2124
C -2.3829 -0.3359 2.9842
H -1.7721 0.8538 -1.4695
H 1.5641 3.5973 0.6312
C -1.5927 1.0706 -0.4173
C -2.5648 0.3170 0.5123
O 0.7525 2.4519 2.0762
O -0.5927 -1.6104 -0.7132
H -1.7563 -0.7965 3.7490
H -0.3422 1.3927 3.3881

Structure: C[C@H]1CC[C@@]2(C(=O)Nc3ncncn3)CCOC[C@@]12C=O

22
C8H10O4
H 0.8637 1.3896 0.4870
O -3.6956 0.9375 -1.2385
H -0.9617 -1.0781 0.1500
H 0.5474 -1.0515 -2.2935
C -1.2927 0.7075 -1.1246
H -0.1978 -1.0546 -3.9762
C 2.0912 0.1846 2.2575
O 2.5684 1.2475 1.9740
H -2.6758 1.6020 0.3636
O -1.5428 -1.4346 -2.3743
C -0.3277 -0.9012 -2.9132
H -2.0338 0.4540 -3.1757
H 2.8527 -1.7043 2.8511
O 0.9961 -0.3410 1.6344
C 2.5797 -0.7570 3.3116
C -2.6734 1.1142 -0.6278
C -1.3909 -0.0185 -2.4435
H 1.7811 -0.9549 4.0229
H -0.7496 1.6482 -1.2782
C 0.4218 0.4153 0.6364
C -0.5960 -0.0812 -0.0578
H 3.4358 -0.3236 3.8147

Structure: CC(=O)O/C=C/[C@H](C=O)[C@H]1CO1

22
C8H10O4
H 2.1614 3.6171 1.5632
H 3.0896 2.9685 2.9409
H -2.6999 -1.3365 0.8601
C -3.0505 -1.0061 -0.1097
C 1.9278 1.5328 1.9023
C 0.2009 -0.0857 -0.7520
H 3.6055 2.6641 1.2631
O 0.7166 -1.7159 -2.9540
H -3.9297 -0.3765 -0.1136
H -0.6027 -1.9843 -0.1607
C -0.1845 -2.0646 -2.2326
C 2.7526 2.7803 1.9285
O 1.4638 1.3061 0.6406
H 0.5751 -0.4462 1.3249
C -0.6410 -1.2931 -1.0082
H -0.7639 -2.9788 -2.4433
H -2.2947 -0.2232 -2.0133
C 0.7026 0.1726 0.4493
O -3.0245 -2.0077 -1.1349
C -2.0967 -0.9249 -1.2091
O 1.6919 0.8171 2.8354
H 0.4004 0.5848 -1.5770

Structure: CC(=O)O/C=C/[C@H](C=O)[C@@H]1CO1

35
C14H16N4O
H -2.2549 3.4868 -2.1872
C -1.1502 1.2967 -3.1141
H -1.6627 -0.4827 3.5033
H 2.7305 -1.8258 0.3497
C -0.0041 -0.7497 -2.5702
C 2.2163 -1.2020 -0.3789
N 0.3598 -0.8677 1.1527
H -0.0681 1.5243 5.4954
H -2.1541 4.4931 -0.0081
C 0.0184 -0.3823 -1.2221
H -0.5442 1.1080 0.2065
N -0.8081 -1.1544 1.6987
C -0.8375 -0.4307 2.8186
H 0.4484 -4.7358 -0.8405
C -0.5479 0.8242 -0.8361
H -1.1638 3.0852 0.6505
C -1.6791 3.5396 -0.1844
H 0.4195 -1.6967 -2.8765
H 1.9728 -3.7017 -0.9191
H 2.4821 -1.5230 -1.3834
N 0.7653 1.2552 3.8227
H 2.5332 -0.1721 -0.2468
C -0.5861 0.0888 -3.5095
C 0.3547 0.2944 2.8892
H -1.6069 1.9477 -3.8481
C 0.9110 -3.7659 -0.7307
C -1.1347 1.6818 -1.7739
H 1.7749 1.3314 3.7911
O 0.4464 0.7964 5.1394
N 1.1026 0.0112 1.8278
C -1.7329 2.9677 -1.3910
C 0.1809 -2.7131 -0.3725
C 0.7053 -1.3042 -0.2122
H -0.6070 -0.2020 -4.5504
H -0.8795 -2.8227 -0.1899

Structure: C=Cc1cccc([C@](C)(C=C)n2ncc(NO)n2)c1

22
C7H12FNO
H -1.8017 -0.2014 -0.2506
H -1.5318 1.5510 -1.9146
H -1.0626 3.4178 -0.0645
N -0.8847 2.4269 -0.0725
H 1.2512 -2.2294 -1.0296
C -0.8617 0.3395 -0.1244
H -0.3638 -1.0308 2.1290
C 0.4849 -1.4703 -1.1915
C -1.0298 1.4677 0.9093
H 1.4395 0.6109 1.4083
H -1.0632 -2.1427 0.9458
O -1.2437 1.5473 2.0862
H -0.4350 -1.9808 -1.4821
C -0.7563 1.4974 -1.1535
H 0.6270 -2.3184 1.4268
F 0.4433 1.6147 -1.8207
C -0.1604 -1.5935 1.2183
H 0.8048 -0.8357 -2.0163
C 0.2768 -0.6610 0.0865
H 2.3383 -0.7266 0.6973
H 1.9507 0.6886 -0.2834
C 1.5782 0.0290 0.4961

Structure: CC(C)(C)[C@H]1C(=O)N[C@H]1F